Enthalpies of isomers, calculated (isolated molecules, 298.15 K)

C13H14O3S (±0.3 kcal/mol):

isomer: relative enthalpy (kcal/mol)
C=C[C@H](S/C=C/C(=O)O)c1ccc(OC)cc1: 0.3
C=C[C@H](S/C=C\C(=O)O)c1ccc(OC)cc1: 0.0

C9H12F2O3 (±0.6 kcal/mol):

C=C[C@H](OC/C=C/CC(=O)O)C(F)F: 0.0
CC(=O)[C@]12CCOC[C@@H](C(F)F)[C@H]1O2: 6.2

C11H14N2O3 (±0.3 kcal/mol):

CO/C(Cc1ccc(C)cc1)=N/C[N+](=O)[O-]: 0.0
CO/C(Cc1ccc(C)cc1)=N\C[N+](=O)[O-]: 3.1

C12H11BN2O2 (±0.3 kcal/mol):

OB(O)c1ccc(/C=C\c2ncccn2)cc1: 3.4
OB(O)c1ccc(/C=C/c2ncccn2)cc1: 0.0